## Electron affinities of radicals (computed, gas phase, 298.15 K, from a machine-learned potential, ±1.9 kJ/mol)

radical: anion; electron affinity (kJ/mol)
- C=CCC=C[NH]: C=CCC=C[NH-]; 118.1
- C#CCO[CH]C(=O)O: C#CCO[CH-]C(=O)O; 160.1
- [C]#CCOCC(=O)O: [C-]#CCOCC(=O)O; 347.7
- CP(C)COC([O])=O: CP(C)COC(=O)[O-]; 372.6